Computed tautomers (isolated molecules, 298.15 K, machine-learned potential, ±2 kJ/mol):

{"tautomer_a": "CC(=O)OC1CCCC(C2CC2)O1", "tautomer_b": "C=C(O)OC1CCCC(C2CC2)O1", "delta_h_a_to_b_kj_per_mol": 100, "delta_g_a_to_b_kj_per_mol": 104}
{"tautomer_a": "CC(=O)OC1CCCC(CN)O1", "tautomer_b": "C=C(O)OC1CCCC(CN)O1", "delta_h_a_to_b_kj_per_mol": 103, "delta_g_a_to_b_kj_per_mol": 107}
{"tautomer_a": "CC(=O)OC1CCCC(CO)O1", "tautomer_b": "C=C(O)OC1CCCC(CO)O1", "delta_h_a_to_b_kj_per_mol": 107, "delta_g_a_to_b_kj_per_mol": 110}